Distorted molecules: calculated positions (Å) and forces (eV/Å, ±0.009); atoms in the order of the SMILES, hydrogens last

CSC(=O)/C=C/[C@H](O)C#N

Energy above the relaxed shape: 0.293 eV

17
positions, forces
C -3.482 0.275 -1.792 0.600 -0.208 0.132
S -2.451 0.664 -0.340 -3.964 2.275 0.847
C -1.072 -0.135 -0.649 2.446 -1.389 -0.506
O -0.902 -0.804 -1.643 0.542 -0.691 -0.766
C -0.055 0.054 0.416 0.264 -0.053 0.100
C 1.154 -0.482 0.274 -0.031 0.017 0.016
C 2.239 -0.353 1.300 0.006 -0.015 0.002
O 1.774 0.403 2.391 -0.009 0.012 0.003
C 3.436 0.268 0.690 0.030 0.015 -0.017
N 4.388 0.746 0.239 -0.022 -0.012 0.014
H -2.939 0.600 -2.674 -0.031 -0.044 -0.074
H -4.443 0.778 -1.734 0.163 0.105 0.312
H -3.619 -0.801 -1.825 -0.016 -0.004 -0.073
H -0.319 0.635 1.288 0.032 -0.001 0.024
H 1.391 -1.051 -0.616 -0.016 -0.005 -0.016
H 2.535 -1.359 1.616 -0.001 0.002 0.000
H 2.483 0.491 3.032 0.008 -0.003 0.003

CSCNC(=O)Cc1ccco1

Energy above the relaxed shape: 0.398 eV

23
positions, forces
C 1.310 -2.596 -0.036 3.221 0.399 0.571
S 2.526 -1.505 -0.894 -0.312 -0.412 -0.365
C 2.563 -0.122 0.241 -1.319 0.232 0.361
N 1.239 0.516 0.391 1.547 -1.322 2.162
C 0.496 0.286 1.545 1.535 0.476 -1.262
O 0.939 -0.260 2.538 -0.199 -0.003 -0.268
C -0.864 0.876 1.471 -1.158 1.817 1.202
C -1.486 0.959 0.143 -0.355 -1.721 -0.381
C -1.732 1.921 -0.751 0.242 2.030 -0.180
C -2.267 1.330 -1.933 -0.405 0.117 -0.661
C -2.327 0.015 -1.653 -0.538 -1.512 -1.040
O -1.877 -0.264 -0.422 0.624 0.625 0.935
H 0.390 -2.143 0.009 -2.132 1.007 0.133
H 1.741 -2.770 0.964 -0.508 -0.192 -0.416
H 1.290 -3.474 -0.630 -0.088 -0.865 -0.334
H 3.286 0.600 -0.114 0.167 0.017 -0.134
H 2.836 -0.488 1.222 0.114 0.133 0.212
H 0.820 0.866 -0.420 -0.824 0.461 -1.054
H -0.855 1.938 1.908 0.222 -1.473 -0.552
H -1.474 0.294 2.150 -0.260 -0.107 0.124
H -1.543 2.985 -0.583 -0.069 -0.529 -0.107
H -2.600 1.793 -2.867 0.278 -0.130 0.633
H -2.649 -0.877 -2.225 0.216 0.953 0.426

O=CCOCF

Energy above the relaxed shape: 1.513 eV

11
positions, forces
O -0.426 1.423 2.217 0.329 0.392 1.039
C -0.263 0.447 1.564 -0.898 -0.540 -2.794
C -0.817 0.466 -0.040 -1.551 -1.013 6.573
O -0.511 -0.727 -0.546 1.496 -3.256 -2.716
C 0.701 -0.796 -1.177 2.231 4.151 -0.575
F 1.804 -0.671 -0.190 -1.574 -0.916 -1.085
H 0.083 -0.586 1.910 -0.127 1.053 -0.184
H -1.907 0.426 0.242 0.907 0.620 -1.012
H -0.440 1.304 -0.496 0.606 1.983 -1.396
H 0.936 0.334 -1.739 -0.880 -3.430 0.905
H 0.891 -1.688 -1.841 -0.536 0.955 1.245

N#CCCN=O

Energy above the relaxed shape: 3.586 eV

10
positions, forces
N 2.875 0.201 0.206 -6.680 2.362 -2.750
C 1.738 0.479 -0.247 6.844 -4.125 2.895
C 0.359 0.193 -0.646 -0.142 8.180 9.342
C -0.617 -0.253 0.611 9.975 0.730 1.264
N -1.872 -0.254 0.253 -2.280 -3.871 15.582
O -2.179 -0.028 -0.748 -4.522 3.630 -16.216
H 0.207 -0.222 -1.462 -1.091 -4.015 -7.372
H 0.021 1.318 -0.695 -0.051 -1.891 -0.812
H -0.322 0.389 1.557 -1.175 -0.971 -1.939
H -0.226 -1.238 0.911 -0.877 -0.030 0.007

S[C@H](Br)CCC1CC1

Energy above the relaxed shape: 4.527 eV

19
positions, forces
S -2.966 1.843 0.124 0.540 2.603 -2.222
C -1.395 1.216 0.284 2.550 -3.032 2.388
Br -0.113 2.544 1.372 -0.823 -0.926 -0.888
C -0.694 0.711 -1.022 2.733 7.309 3.001
C 0.655 0.174 -0.966 1.857 -2.201 7.228
C 0.502 -1.274 0.066 -5.975 2.487 -9.905
C 1.640 -1.849 0.510 6.005 -1.653 1.544
C 0.505 -1.332 1.453 5.344 4.814 -2.041
H -2.360 2.833 -0.831 -1.724 -1.486 1.484
H -1.401 0.341 0.989 -0.236 0.996 -0.236
H -1.421 0.230 -1.488 -2.731 -2.015 -2.773
H -0.439 1.795 -1.275 -1.044 -0.984 -1.740
H 1.525 0.822 -0.368 -2.668 -1.176 -1.428
H 1.104 -0.076 -1.855 0.581 -0.946 -2.114
H -0.328 -1.899 -0.542 1.932 1.075 1.450
H 1.715 -2.929 0.519 0.267 0.066 -0.155
H 2.711 -1.289 0.314 -2.902 -1.345 0.990
H 0.053 -1.963 1.975 -3.885 -5.197 4.049
H 0.823 -0.450 1.887 0.178 1.611 1.368

c1ccc(C[C@H]2N[C@H]2Cc2ccccc2)cc1

Energy above the relaxed shape: 0.665 eV

34
positions, forces
C 2.711 1.827 4.412 -0.309 -0.183 -0.671
C 2.681 0.619 3.666 2.149 0.376 1.697
C 1.711 0.399 2.749 -1.656 -0.843 -1.158
C 0.655 1.331 2.555 1.159 -0.584 0.036
C -0.405 1.043 1.550 0.717 1.371 -0.947
C 0.108 1.280 0.139 0.473 1.121 0.645
N 0.849 0.200 -0.455 0.327 -0.977 -0.434
C -0.430 0.624 -1.064 -0.198 -1.322 1.642
C -1.570 -0.386 -1.056 -1.068 2.855 0.737
C -1.498 -1.289 -2.178 1.734 -2.764 -1.154
C -0.470 -2.302 -2.195 -2.091 0.779 -2.411
C -0.403 -3.152 -3.342 2.107 -0.205 3.227
C -1.297 -3.071 -4.346 -0.845 0.491 -1.185
C -2.275 -2.087 -4.352 0.398 -0.295 0.639
C -2.351 -1.234 -3.269 -1.759 1.611 0.083
C 0.715 2.525 3.246 0.368 -0.514 0.609
C 1.718 2.776 4.184 0.593 -0.382 0.046
H 3.519 2.036 5.102 -0.134 -0.138 0.013
H 3.507 -0.111 3.865 -0.986 0.607 -0.395
H 1.672 -0.547 2.178 0.104 0.690 0.367
H -0.739 0.050 1.609 -0.592 -1.267 0.288
H -1.205 1.746 1.677 -0.727 0.139 0.307
H 0.556 2.281 0.015 -0.443 -0.421 -0.029
H 1.634 0.508 -1.022 -0.152 0.086 0.180
H -0.317 1.146 -1.938 0.058 1.262 -2.049
H -2.545 0.209 -1.104 1.118 -0.765 0.191
H -1.522 -0.886 -0.115 -0.171 -0.519 0.578
H 0.236 -2.331 -1.415 0.691 -0.220 0.778
H 0.394 -3.924 -3.324 -0.668 0.562 -0.259
H -1.210 -3.724 -5.173 -0.001 -0.611 -0.671
H -2.979 -2.030 -5.148 -0.356 0.122 -0.433
H -3.181 -0.462 -3.262 1.086 -0.901 0.037
H -0.061 3.230 3.155 -0.850 0.790 -0.314
H 1.738 3.710 4.726 -0.077 0.053 0.011